Bond lengths and angles, computed (gas phase, atoms numbered as in the SMILES, hydrogens last):

FC(F)(F)c1ccc(N2CCCO2)cc1

bond	length (Å)
F1-C2	1.343
C2-F3	1.340
C2-F4	1.338
C2-C5	1.495
C5:C6	1.389
C6:C7	1.388
C7:C8	1.396
C8-N9	1.415
N9-C10	1.461
C10-C11	1.535
C11-C12	1.532
C12-O13	1.444
C8:C14	1.399
C14:C15	1.385
C15:C5	1.391
O13-N9	1.418

angle	value (degrees)
F1-C2-F3	106.5
F1-C2-F4	106.6
F1-C2-C5	112.1
F3-C2-F4	107.3
F3-C2-C5	111.9
F4-C2-C5	112.1
C2-C5-C6	120.4
C2-C5-C15	119.9
C6-C5-C15	119.6
C5-C6-C7	120.4
C6-C7-C8	120.2
C7-C8-N9	120.8
C7-C8-C14	119.2
N9-C8-C14	119.8

FCN1CCCO1

bond	length (Å)
F1-C2	1.408
C2-N3	1.412
N3-C4	1.461
C4-C5	1.536
C5-C6	1.532
C6-O7	1.442
O7-N3	1.423

angle	value (degrees)
F1-C2-N3	114.2
C2-N3-C4	115.8
C2-N3-O7	110.8
C4-N3-O7	104.1
N3-C4-C5	105.7
C4-C5-C6	102.7
C5-C6-O7	106.1
C6-O7-N3	107.6

FN1CCCO1

bond	length (Å)
F1-N2	1.469
N2-C3	1.469
C3-C4	1.525
C4-C5	1.526
C5-O6	1.457
O6-N2	1.360

angle	value (degrees)
F1-N2-C3	101.6
F1-N2-O6	104.6
C3-N2-O6	104.6
N2-C3-C4	104.9
C3-C4-C5	101.9
C4-C5-O6	105.6
C5-O6-N2	109.9

NN1CCCO1

bond	length (Å)
N1-N2	1.387
N2-C3	1.465
C3-C4	1.525
C4-C5	1.542
C5-O6	1.417
O6-N2	1.478

angle	value (degrees)
N1-N2-C3	110.1
N1-N2-O6	107.4
C3-N2-O6	100.2
N2-C3-C4	103.1
C3-C4-C5	102.2
C4-C5-O6	105.5
C5-O6-N2	102.2

O=C(O)N1CCCO1

bond	length (Å)
O1=C2	1.199
C2-O3	1.336
C2-N4	1.407
N4-C5	1.464
C5-C6	1.543
C6-C7	1.523
C7-O8	1.440
O8-N4	1.420

angle	value (degrees)
O1-C2-O3	123.5
O1-C2-N4	122.5
O3-C2-N4	113.8
C2-N4-C5	117.0
C2-N4-O8	112.8
C5-N4-O8	106.7
N4-C5-C6	104.8
C5-C6-C7	102.8
C6-C7-O8	104.3
C7-O8-N4	104.1

O=[N+]([O-])c1ccc(N2CCCO2)cc1

bond	length (Å)
O1=N2	1.224
N2-O3	1.223
N2-C4	1.460
C4:C5	1.387
C5:C6	1.384
C6:C7	1.400
C7-N8	1.394
N8-C9	1.467
C9-C10	1.535
C10-C11	1.532
C11-O12	1.421
C7:C13	1.401
C13:C14	1.384
C14:C4	1.386
O12-N8	1.435

angle	value (degrees)
O1-N2-O3	124.5
O1-N2-C4	117.7
O3-N2-C4	117.8
N2-C4-C5	119.3
N2-C4-C14	119.1
C5-C4-C14	121.6
C4-C5-C6	119.3
C5-C6-C7	120.0
C6-C7-N8	120.7
C6-C7-C13	119.8
N8-C7-C13	119.5
C7-N8-C9	118.7
C7-N8-O12	110.4
C9-N8-O12	104.2